Isomers (calculated, gas phase, 298.15 K)

C9H11FO (±0.5 kcal/mol):

{"isomer": "Cc1ccc(O[C@@H](C)F)cc1", "relative_enthalpy_kcal_per_mol": 0.0}
{"isomer": "CCc1cccc(OCF)c1", "relative_enthalpy_kcal_per_mol": 6.4}
{"isomer": "FCOCCc1ccccc1", "relative_enthalpy_kcal_per_mol": 9.2}
{"isomer": "CC#C[C@@H]1CC[C@@H](CF)C1=O", "relative_enthalpy_kcal_per_mol": 40.3}
{"isomer": "C#CC/C=C/O[C@@H](C=C)CF", "relative_enthalpy_kcal_per_mol": 83.5}
{"isomer": "C#CC[C@@H](C=C)OC/C=C\\F", "relative_enthalpy_kcal_per_mol": 84.6}

C8H12O2S (±0.2 kcal/mol):

{"isomer": "C=C(C)[C@@H]1COC(=O)[C@H]1SC", "relative_enthalpy_kcal_per_mol": 0.0}
{"isomer": "C=C(C)[C@@H]1COC(=O)[C@@H]1SC", "relative_enthalpy_kcal_per_mol": 0.1}

C5H6ClNO (±0.18 kcal/mol):

{"isomer": "C=C/C=C(\\N)C(=O)Cl", "relative_enthalpy_kcal_per_mol": 0.0}
{"isomer": "C=C/C=C(/N)C(=O)Cl", "relative_enthalpy_kcal_per_mol": 4.2}

C11H10F3NO3S (±0.3 kcal/mol):

{"isomer": "O=C(Oc1ccccn1)[C@@](O)([C@H]1CCS1)C(F)(F)F", "relative_enthalpy_kcal_per_mol": 0.0}
{"isomer": "O=C(Oc1ccccn1)[C@@](O)([C@@H]1CCS1)C(F)(F)F", "relative_enthalpy_kcal_per_mol": 0.2}

C5H7NO2S (±0.4 kcal/mol):

{"isomer": "C[S@@](=O)c1ccc(N)o1", "relative_enthalpy_kcal_per_mol": 0.0}
{"isomer": "CSc1cc(CO)no1", "relative_enthalpy_kcal_per_mol": 6.0}
{"isomer": "COc1cc(SC)on1", "relative_enthalpy_kcal_per_mol": 11.3}
{"isomer": "Cc1cc([S@@](C)=O)on1", "relative_enthalpy_kcal_per_mol": 18.5}

C19H29NO2SSi (±0.3 kcal/mol):

{"isomer": "COC(=O)[C@@]12[C@@H](CCCS[C@H]1Nc1ccccc1)C[C@@H]2[Si](C)(C)C", "relative_enthalpy_kcal_per_mol": 0.0}
{"isomer": "COC(=O)[C@@]12[C@@H](CCCS[C@@H]1Nc1ccccc1)C[C@@H]2[Si](C)(C)C", "relative_enthalpy_kcal_per_mol": 0.9}
{"isomer": "COC(=O)[C@@]12[C@H](CCCS[C@@H]1Nc1ccccc1)C[C@@H]2[Si](C)(C)C", "relative_enthalpy_kcal_per_mol": 2.3}
{"isomer": "COC(=O)[C@@]12[C@H](CCCS[C@@H]1Nc1ccccc1)C[C@H]2[Si](C)(C)C", "relative_enthalpy_kcal_per_mol": 2.5}

C13H17N3O (±0.3 kcal/mol):

{"isomer": "CO/C(CN(C)C)=N/Cc1ccc(C#N)cc1", "relative_enthalpy_kcal_per_mol": 0.0}
{"isomer": "CO/C(CN(C)C)=N\\Cc1ccc(C#N)cc1", "relative_enthalpy_kcal_per_mol": 3.2}

C5H10N2OS (±0.19 kcal/mol):

{"isomer": "C[C@@]1(/C=N/O)S[C@H]1CN", "relative_enthalpy_kcal_per_mol": 0.0}
{"isomer": "C[C@@]1(/C=N/O)S[C@@H]1CN", "relative_enthalpy_kcal_per_mol": 1.0}
{"isomer": "C[C@@]1(/C=N\\O)S[C@@H]1CN", "relative_enthalpy_kcal_per_mol": 1.5}
{"isomer": "C[C@@]1(/C=N\\O)S[C@H]1CN", "relative_enthalpy_kcal_per_mol": 2.2}